Calculated isomers of C15H22ClNO3 (isolated molecules, 298.15 K, ±1.3 kJ/mol)

isomer,enthalpy above the lowest of these (kJ/mol)
C#CCC(=O)N[C@@H]1C[C@@H](C(=O)O)[C@H](Cl)C[C@@H]1C(C)(C)C,0.0
C#CCC(=O)N[C@@H]1C[C@@H](C(=O)O)[C@@H](Cl)C[C@@H]1C(C)(C)C,3.1
C#CCC(=O)N[C@@H]1C[C@@H](C(=O)O)[C@H](Cl)C[C@H]1C(C)(C)C,12.2
C#CCC(=O)N[C@@H]1C[C@@H](C(=O)O)[C@@H](Cl)C[C@H]1C(C)(C)C,13.9